Molecules relaxed and distorted, computed positions (Å). Atoms in the order of the SMILES, hydrogens last

**Nc1ccc(-c2ccc(C(F)(F)F)o2)cc1**

0.189 eV higher:
atom x y z
N1 1.692 0.059 -4.328
C2 1.277 0.052 -2.999
C3 2.103 0.567 -1.994
C4 1.668 0.612 -0.681
C5 0.398 0.148 -0.328
C6 -0.047 0.197 1.055
C7 0.521 0.652 2.210
C8 -0.424 0.419 3.253
C9 -1.490 -0.160 2.653
C10 -2.788 -0.646 3.179
F11 -2.847 -0.446 4.497
F12 -2.966 -1.952 2.955
F13 -3.829 -0.017 2.622
O14 -1.287 -0.306 1.321
C15 -0.426 -0.362 -1.334
C16 0.006 -0.408 -2.650
H17 2.689 0.046 -4.458
H18 1.186 -0.687 -4.971
H19 3.088 0.934 -2.248
H20 2.327 1.010 0.079
H21 1.492 1.103 2.308
H22 -0.330 0.646 4.299
H23 -1.411 -0.725 -1.083
H24 -0.648 -0.802 -3.416

Relaxed:
atom x y z
N1 1.692 0.059 -4.328
C2 1.277 0.052 -2.999
C3 2.103 0.567 -1.994
C4 1.668 0.612 -0.681
C5 0.398 0.148 -0.328
C6 -0.047 0.197 1.055
C7 0.521 0.652 2.210
C8 -0.424 0.419 3.253
C9 -1.490 -0.160 2.653
C10 -2.788 -0.646 3.179
F11 -2.847 -0.446 4.497
F12 -2.966 -1.952 2.955
F13 -3.829 -0.017 2.622
O14 -1.287 -0.306 1.321
C15 -0.426 -0.362 -1.334
C16 0.006 -0.408 -2.650
H17 2.689 0.046 -4.458
H18 1.233 -0.619 -4.913
H19 3.088 0.934 -2.248
H20 2.327 1.010 0.079
H21 1.492 1.103 2.308
H22 -0.330 0.646 4.299
H23 -1.411 -0.725 -1.083
H24 -0.648 -0.802 -3.416

**C/C(Br)=C/N**

Relaxed:
atom x y z
C1 0.008 -1.394 1.041
C2 -0.134 -0.437 -0.092
Br3 -0.932 -1.153 -1.662
C4 0.260 0.838 -0.098
N5 0.226 1.717 -1.168
H6 -0.963 -1.779 1.354
H7 0.629 -2.246 0.763
H8 0.472 -0.890 1.888
H9 0.716 1.226 0.804
H10 0.103 2.682 -0.915
H11 -0.387 1.434 -1.917

0.556 eV higher:
atom x y z
C1 -0.108 -1.441 1.079
C2 -0.134 -0.437 -0.092
Br3 -0.932 -1.153 -1.662
C4 0.260 0.838 -0.098
N5 0.226 1.717 -1.168
H6 -0.963 -1.779 1.354
H7 0.629 -2.246 0.763
H8 0.472 -0.890 1.888
H9 0.716 1.226 0.804
H10 0.103 2.682 -0.915
H11 -0.387 1.434 -1.917